## Deprotonation enthalpies (computed, isolated molecules, 298.15 K, machine-learned potential, ±0.5 kcal/mol)

### CNC(CO)C(O)c1nn[nH]n1

ion formed: atom, deprotonation enthalpy (kcal/mol)
CNC(CO)C(O)c1nn[n-]n1: N, 318.6
CNC(CO)C([O-])c1nn[nH]n1: O, 356.1
C[N-]C(CO)C(O)c1nn[nH]n1: N, 371.3

### CNC(CO)C1CS1

CNC(C[O-])C1CS1: O, 367.0
C[N-]C(CO)C1CS1: N, 373.7